Conformers (computed, isolated molecules, atoms numbered as in the SMILES, hydrogens last, from a machine-learned potential, ±0.1 kcal/mol):

**O=C/C=C/C(=O)C[C@@H]1CO1**

conformer	shape	energy above the lowest (kcal/mol)
1	O1-C2-C3-C4 178°; C3-C4-C5-O6 -172°; C4-C5-C7-C8 -86°; C5-C7-C8-C9 153°	0.00
2	O1-C2-C3-C4 -180°; C3-C4-C5-O6 5°; C4-C5-C7-C8 -63°; C5-C7-C8-C9 148°	0.25
3	O1-C2-C3-C4 180°; C3-C4-C5-O6 -179°; C4-C5-C7-C8 -180°; C5-C7-C8-C9 -92°	0.28
4	O1-C2-C3-C4 180°; C3-C4-C5-O6 177°; C4-C5-C7-C8 -168°; C5-C7-C8-C9 152°	0.60
5	O1-C2-C3-C4 -180°; C3-C4-C5-O6 2°; C4-C5-C7-C8 -180°; C5-C7-C8-C9 -95°	0.86

18
O=C/C=C/C(=O)C[C@@H]1CO1 conformer 1, 0.00 kcal/mol
O -1.6054 -0.3442 -3.5915
C -2.0169 -0.1154 -2.4776
C -1.1373 0.1467 -1.3248
C -1.6706 0.4340 -0.1298
C -0.9041 0.7026 1.1091
O -1.4969 0.8162 2.1645
C 0.6074 0.7974 1.0628
C 1.2369 -0.5659 1.1822
C 2.5460 -0.8463 0.6002
O 1.3485 -1.3188 -0.0275
H -3.0995 -0.0852 -2.2635
H -0.0714 0.0732 -1.4911
H -2.7472 0.4617 -0.0015
H 0.9087 1.4046 1.9154
H 0.9523 1.2703 0.1440
H 0.9200 -1.1528 2.0373
H 3.0596 -0.0595 0.0620
H 3.1697 -1.6185 1.0298

18
O=C/C=C/C(=O)C[C@@H]1CO1 conformer 2, 0.25 kcal/mol
O -4.1112 -0.5990 -2.1223
C -3.1385 -0.1390 -1.5685
C -2.1361 -0.9609 -0.8722
C -1.0853 -0.3877 -0.2729
C -0.0603 -1.2039 0.4403
O -0.0868 -2.4160 0.4226
C 1.0212 -0.4403 1.1744
C 1.8615 0.3753 0.2289
C 2.4478 1.6475 0.6409
O 1.2943 1.6162 -0.2056
H -2.9488 0.9485 -1.5592
H -2.2726 -2.0344 -0.8607
H -0.9518 0.6877 -0.2902
H 1.6403 -1.1613 1.7054
H 0.5567 0.2373 1.8942
H 2.3545 -0.1769 -0.5639
H 3.3514 2.0005 0.1631
H 2.2638 2.0064 1.6456

18
O=C/C=C/C(=O)C[C@@H]1CO1 conformer 3, 0.28 kcal/mol
O -0.7391 0.1513 4.5006
C -0.3359 -0.5954 3.6393
C -0.3533 -0.2600 2.2047
C 0.1129 -1.1302 1.2995
C 0.1443 -0.8994 -0.1667
O 0.5755 -1.7689 -0.8974
C -0.3632 0.4179 -0.7060
C -0.2758 0.4906 -2.2007
C 0.8986 1.0483 -2.8583
O -0.3083 1.8121 -2.7413
H 0.0765 -1.5884 3.8880
H -0.7543 0.7090 1.9382
H 0.5058 -2.0913 1.6124
H 0.2132 1.2356 -0.2675
H -1.3967 0.5600 -0.3799
H -0.8685 -0.2306 -2.7493
H 1.7228 1.4035 -2.2520
H 1.1455 0.7358 -3.8636

18
O=C/C=C/C(=O)C[C@@H]1CO1 conformer 4, 0.60 kcal/mol
O -0.8510 -3.2565 -3.0143
C -0.0846 -3.0339 -2.1057
C -0.1715 -1.8394 -1.2481
C 0.7050 -1.6551 -0.2525
C 0.7080 -0.5033 0.6839
O 1.5180 -0.4751 1.5870
C -0.3244 0.5908 0.5011
C -0.0191 1.7967 1.3359
C -0.4623 3.1217 0.9115
O 0.9014 2.7195 0.7553
H 0.7386 -3.7288 -1.8665
H -0.9694 -1.1427 -1.4689
H 1.4863 -2.3843 -0.0675
H -0.3766 0.8810 -0.5490
H -1.3013 0.1775 0.7701
H 0.1473 1.6160 2.3901
H -0.6285 3.8929 1.6515
H -1.0159 3.2230 -0.0140

**O=C/C=C/C(=O)CCC(=O)O**

conformer	shape	energy above the lowest (kcal/mol)
1	O1-C2-C3-C4 179°; C3-C4-C5-O6 177°; C4-C5-C7-C8 -169°; C5-C7-C8-C9 67°; C7-C8-C9-O10 11°	0.00
2	O1-C2-C3-C4 179°; C3-C4-C5-O6 -1°; C4-C5-C7-C8 170°; C5-C7-C8-C9 -68°; C7-C8-C9-O10 -12°	0.59
3	O1-C2-C3-C4 -179°; C3-C4-C5-O6 1°; C4-C5-C7-C8 180°; C5-C7-C8-C9 179°; C7-C8-C9-O10 -1°	1.30
4	O1-C2-C3-C4 -180°; C3-C4-C5-O6 180°; C4-C5-C7-C8 177°; C5-C7-C8-C9 -61°; C7-C8-C9-O10 155°	1.63

19
O=C/C=C/C(=O)CCC(=O)O conformer 1, 0.00 kcal/mol
O -2.4971 1.2263 3.8278
C -1.4973 1.5016 3.2056
C -1.1825 0.9306 1.8850
C -0.0659 1.2925 1.2404
C 0.3489 0.7961 -0.0942
O 1.3574 1.2389 -0.6058
C -0.5103 -0.2339 -0.7949
C 0.1946 -0.8136 -2.0029
C 1.3843 -1.6363 -1.5911
O 1.6395 -1.9736 -0.4646
O 2.1374 -1.9883 -2.6483
H -0.7523 2.2120 3.6033
H -1.8939 0.2219 1.4822
H 0.6159 2.0087 1.6855
H -1.4431 0.2506 -1.0922
H -0.7671 -1.0222 -0.0881
H -0.4735 -1.4629 -2.5695
H 0.5379 -0.0331 -2.6785
H 2.8673 -2.5152 -2.2997

19
O=C/C=C/C(=O)CCC(=O)O conformer 2, 0.59 kcal/mol
O -0.0716 -3.0525 4.0219
C 0.3251 -2.7270 2.9266
C 0.0070 -1.4364 2.2952
C 0.5040 -1.1287 1.0918
C 0.2028 0.1716 0.4281
O -0.5223 0.9932 0.9459
C 0.8694 0.4138 -0.9060
C 0.3193 1.6395 -1.6016
C -1.1046 1.4197 -2.0340
O -1.6720 0.3587 -2.0417
O -1.6820 2.5612 -2.4494
H 0.9660 -3.4001 2.3297
H -0.6340 -0.7466 2.8285
H 1.1435 -1.8315 0.5687
H 1.9422 0.5193 -0.7227
H 0.7408 -0.4765 -1.5230
H 0.9004 1.8792 -2.4925
H 0.3477 2.5116 -0.9518
H -2.5818 2.3316 -2.7136

19
O=C/C=C/C(=O)CCC(=O)O conformer 3, 1.30 kcal/mol
O 4.6054 -0.9767 2.5002
C 3.8100 -0.3424 1.8462
C 2.4587 -0.8245 1.5179
C 1.6325 -0.0798 0.7743
C 0.2598 -0.5451 0.4197
O -0.1671 -1.6106 0.8118
C -0.5473 0.3864 -0.4461
C -1.9226 -0.1571 -0.7633
C -2.7133 0.7942 -1.6140
O -2.3384 1.8713 -1.9994
O -3.9304 0.2989 -1.9094
H 4.0654 0.6567 1.4511
H 2.1548 -1.7946 1.8894
H 1.9511 0.8897 0.4065
H -0.6145 1.3539 0.0576
H 0.0176 0.5836 -1.3606
H -1.8609 -1.1145 -1.2800
H -2.4882 -0.3555 0.1470
H -4.3728 0.9660 -2.4490

19
O=C/C=C/C(=O)CCC(=O)O conformer 4, 1.63 kcal/mol
O -1.6462 -2.1819 3.7886
C -1.7035 -1.1390 3.1789
C -0.8280 -0.8199 2.0381
C -0.9407 0.3550 1.4053
C -0.1182 0.7812 0.2466
O -0.3141 1.8705 -0.2537
C 0.9472 -0.1508 -0.2832
C 1.6389 0.4221 -1.5074
C 0.7306 0.6715 -2.6827
O 0.9371 1.4692 -3.5546
O -0.3402 -0.1551 -2.6903
H -2.4311 -0.3551 3.4505
H -0.1083 -1.5759 1.7529
H -1.6773 1.0833 1.7262
H 0.4894 -1.1142 -0.5088
H 1.6758 -0.3277 0.5112
H 2.1266 1.3674 -1.2862
H 2.4075 -0.2723 -1.8506
H -0.8455 0.0717 -3.4809

**O=C/C=C\C(=O)C[N+](=O)[O-]**

conformer	shape	energy above the lowest (kcal/mol)
1	O1-C2-C3-C4 -174°; C3-C4-C5-O6 25°; C4-C5-C7-N8 31°; C5-C7-N8-O9 -106°	0.00
2	O1-C2-C3-C4 -171°; C3-C4-C5-O6 22°; C4-C5-C7-N8 30°; C5-C7-N8-O9 72°	0.00
3	O1-C2-C3-C4 -6°; C3-C4-C5-O6 111°; C4-C5-C7-N8 -16°; C5-C7-N8-O9 -63°	0.28
4	O1-C2-C3-C4 12°; C3-C4-C5-O6 -117°; C4-C5-C7-N8 18°; C5-C7-N8-O9 65°	0.29
5	O1-C2-C3-C4 0°; C3-C4-C5-O6 108°; C4-C5-C7-N8 -76°; C5-C7-N8-O9 18°	0.64

15
O=C/C=C\C(=O)C[N+](=O)[O-] conformer 1, 0.00 kcal/mol
O -1.5214 -3.5065 0.7342
C -1.2728 -2.3269 0.6125
C 0.1085 -1.8807 0.3130
C 0.5401 -0.6111 0.2576
C -0.2957 0.5762 0.5554
O -1.2743 0.5623 1.2659
C 0.1584 1.9146 -0.0233
N 0.8639 1.7304 -1.3192
O 2.0779 1.8674 -1.3329
O 0.1704 1.4125 -2.2720
H -2.0515 -1.5626 0.7023
H 0.7958 -2.6875 0.0918
H 1.5636 -0.4155 -0.0389
H 0.8528 2.3975 0.6588
H -0.7157 2.5296 -0.2052

15
O=C/C=C\C(=O)C[N+](=O)[O-] conformer 2, 0.00 kcal/mol
O 3.3944 1.9291 0.2900
C 2.4719 1.1449 0.3391
C 1.1453 1.5199 -0.2058
C 0.0012 0.8301 -0.0746
C -0.1421 -0.4235 0.7022
O 0.6065 -0.7683 1.5875
C -1.3595 -1.2978 0.4097
N -1.7948 -1.1708 -1.0062
O -1.0764 -1.6941 -1.8429
O -2.8065 -0.5256 -1.2363
H 2.5890 0.1447 0.7687
H 1.1477 2.4397 -0.7770
H -0.8897 1.1948 -0.5713
H -2.1935 -0.9886 1.0338
H -1.0936 -2.3344 0.5830

15
O=C/C=C\C(=O)C[N+](=O)[O-] conformer 3, 0.28 kcal/mol
O 0.7319 -0.6225 -1.8467
C 1.1546 0.4976 -1.6581
C 1.3546 1.0635 -0.3078
C 0.9744 0.4171 0.7995
C 0.3211 -0.9319 0.8279
O 0.9019 -1.8934 1.2632
C -1.1305 -1.0808 0.3800
N -1.8086 0.2408 0.3368
O -1.9158 0.8216 1.4088
O -2.1786 0.6703 -0.7423
H 1.4166 1.1477 -2.5051
H 1.8417 2.0263 -0.2346
H 1.1628 0.8460 1.7748
H -1.1716 -1.5177 -0.6106
H -1.6545 -1.6846 1.1143

15
O=C/C=C\C(=O)C[N+](=O)[O-] conformer 4, 0.29 kcal/mol
O -0.6947 0.4581 -1.9209
C -1.2396 1.1804 -1.1148
C -1.5366 0.7554 0.2696
C -1.0252 -0.3609 0.8005
C -0.0962 -1.3059 0.1014
O -0.4214 -2.4443 -0.1222
C 1.3198 -0.8545 -0.2532
N 1.7019 0.3392 0.5453
O 1.7910 0.1684 1.7536
O 1.8599 1.4008 -0.0338
H -1.5465 2.1992 -1.3916
H -2.2035 1.3763 0.8522
H -1.2959 -0.6621 1.8038
H 1.3819 -0.5978 -1.3040
H 2.0052 -1.6523 0.0141